Isomers, calculated (gas phase, 298.15 K)

**C8H7NO2 (±2 kJ/mol)**

{"isomer": "C=Cc1ccc([N+](=O)[O-])cc1", "delta_h_relative_to_the_lowest_isomer_listed_kj_per_mol": 311.6}
{"isomer": "CC(=O)c1cnccc1C=O", "delta_h_relative_to_the_lowest_isomer_listed_kj_per_mol": 64.0}
{"isomer": "C=Cc1cccc(C(=O)O)n1", "delta_h_relative_to_the_lowest_isomer_listed_kj_per_mol": 0.0}

**C15H22N2O2 (±1.2 kJ/mol)**

{"isomer": "C[C@H](c1cc[nH]c1)[C@]1(C[N+](=O)[O-])CC[C@H]2CCC[C@@H]21", "delta_h_relative_to_the_lowest_isomer_listed_kj_per_mol": 30.9}
{"isomer": "C[C@H](c1cc[nH]c1)[C@]1(C[N+](=O)[O-])CC[C@@H]2CCC[C@H]21", "delta_h_relative_to_the_lowest_isomer_listed_kj_per_mol": 28.6}
{"isomer": "C[C@H](c1cc[nH]c1)[C@]1(C[N+](=O)[O-])CC[C@@H]2CCC[C@@H]21", "delta_h_relative_to_the_lowest_isomer_listed_kj_per_mol": 0.5}
{"isomer": "C[C@H](c1cc[nH]c1)[C@]1(C[N+](=O)[O-])CC[C@H]2CCC[C@H]21", "delta_h_relative_to_the_lowest_isomer_listed_kj_per_mol": 0.0}

**C10H12O3 (±2 kJ/mol)**

{"isomer": "COc1ccc(/C=C/COO)cc1", "delta_h_relative_to_the_lowest_isomer_listed_kj_per_mol": 288.0}
{"isomer": "COC(=O)/C=C/C=C/C=C/[C@H]1CO1", "delta_h_relative_to_the_lowest_isomer_listed_kj_per_mol": 161.9}
{"isomer": "CC(=O)O/C=C/C=C/C=C/[C@H]1CO1", "delta_h_relative_to_the_lowest_isomer_listed_kj_per_mol": 158.4}
{"isomer": "COC/C=C/[C@H](C=O)c1ccco1", "delta_h_relative_to_the_lowest_isomer_listed_kj_per_mol": 152.6}
{"isomer": "C#CC/C=C/C(=O)OCCC(C)=O", "delta_h_relative_to_the_lowest_isomer_listed_kj_per_mol": 131.5}
{"isomer": "CC#CCOC(=O)/C=C/CC(C)=O", "delta_h_relative_to_the_lowest_isomer_listed_kj_per_mol": 131.1}
{"isomer": "O=C(O)C/C=C/C=C/C=C/[C@H]1CO1", "delta_h_relative_to_the_lowest_isomer_listed_kj_per_mol": 128.0}
{"isomer": "O=C[C@H](/C=C/CCO)c1ccco1", "delta_h_relative_to_the_lowest_isomer_listed_kj_per_mol": 105.8}
{"isomer": "CC#C/C=C/C(=O)OCCC(C)=O", "delta_h_relative_to_the_lowest_isomer_listed_kj_per_mol": 104.8}
{"isomer": "COc1ccc([C@H](O)/C=C\\O)cc1", "delta_h_relative_to_the_lowest_isomer_listed_kj_per_mol": 37.3}
{"isomer": "COC(=O)/C=C/C=C/C=C/C(C)=O", "delta_h_relative_to_the_lowest_isomer_listed_kj_per_mol": 36.3}
{"isomer": "CC(=O)/C=C/C=C/C=C/CC(=O)O", "delta_h_relative_to_the_lowest_isomer_listed_kj_per_mol": 0.0}

**C14H26N2O2 (±3 kJ/mol)**

{"isomer": "COC(=O)[C@]1(N(C)C)CNCC[C@@H]2CCCC[C@@H]21", "delta_h_relative_to_the_lowest_isomer_listed_kj_per_mol": 137.0}
{"isomer": "COC(=O)N1C[C@H]2[C@@H](CN)CC[C@H](C(C)(C)C)[C@H]21", "delta_h_relative_to_the_lowest_isomer_listed_kj_per_mol": 96.5}
{"isomer": "CCO[C@]1(C(=O)NC2CCCCC2)CCCNC1", "delta_h_relative_to_the_lowest_isomer_listed_kj_per_mol": 43.0}
{"isomer": "CC(C)(C)[C@H]1C[C@H]2NCC[C@@](CO)(C(N)=O)[C@H]2C1", "delta_h_relative_to_the_lowest_isomer_listed_kj_per_mol": 0.0}